Computed tautomeric equilibria (gas phase, 298.15 K, ±0.5 kcal/mol)

| tautomer A | tautomer B | ΔH (A to B) (kcal/mol) | ΔG (A to B) (kcal/mol) | B at equilibrium (%) |
| --- | --- | --- | --- | --- |
| CC(=O)C1CC(O)CO1 | C=C(O)C1CC(O)CO1 | 11.3 | 12.3 | <1 |
| CC(=O)C1CC(O)CO1 | CC(O)=C1CC(O)CO1 | 7.7 | 7.6 | <1 |
| CN(C)c1cnc[nH]1 | CN(C)c1c[nH]cn1 | -3.1 | -3.0 | >99 |
| C#CC1CC(NC(C)=O)CO1 | C#CC1CC(NC(=C)O)CO1 | 24.7 | 25.7 | <1 |
| C#CC1CC(NC(C)=O)CO1 | C#CC1CC(N=C(C)O)CO1 | 13.2 | 14.8 | <1 |
| CC(C)(C)C=CC(F)C=O | CC(C)(C)C=CC(F)=CO | 1.6 | 2.1 | 3 |
| CCc1ccc(C(C)(C)C)cn1 | CC=C1C=CC(C(C)(C)C)=CN1 | 21.0 | 20.7 | <1 |